Calculated bonds broken and formed (isolated molecules, 298.15 K, bond dissociation enthalpies in kJ/mol, from a machine-learned potential, ±2 kJ/mol)

C=CN(C)CCC + Cl → C=CCl + CCCNC: ΔH 42.3 kJ/mol
  broken: C-N in C=CN(C)CCC 398.7, Cl-H in Cl 431.1
  formed: C-Cl in C=CCl 396.0, N-H in CCCNC 391.5

C=CN(C)CCC(C)=O + F → CC(=O)CCN(C)C=CF + [H][H]: ΔH 100.5 kJ/mol
  broken: C-H in C=CN(C)CCC(C)=O 470.3, F-H in F 570.3
  formed: C-F in CC(=O)CCN(C)C=CF 504.7, H-H in [H][H] 435.4